# Computed geometry and vibrations of NS(=O)(=O)[C@@H]1CCCC[C@H]1C(=O)O, C7H13NO4S (isolated molecules, Å, at the energy minimum)

Frequencies (harmonic, cm-1): 58, 91, 104, 135, 139, 198, 233, 251, 273, 291, 326, 360, 370, 436, 452, 486, 505, 529, 575, 589, 642, 664, 760, 775, 814, 861, 868, 903, 917, 965, 973, 1030, 1069, 1073, 1104, 1111, 1133, 1147, 1180, 1211, 1233, 1259, 1271, 1313, 1317, 1339, 1366, 1374, 1380, 1390, 1395, 1398, 1404, 1493, 1494, 1500, 1510, 1584, 1801, 3026, 3031, 3038, 3045, 3054, 3079, 3086, 3089, 3099, 3117, 3504, 3634, 3769
Zero-point energy: 562.2 kJ/mol
Entropy at 298.15 K (vibrations below 60 cm^-1 counted as 60): 461.3 J/(mol K)
Rotational constants (GHz): 0.904, 0.728, 0.483

26
NS(=O)(=O)[C@@H]1CCCC[C@H]1C(=O)O C7H13NO4S
H -0.212 -1.608 -3.356
H 2.767 -1.192 1.645
H 0.425 -1.665 2.246
H -1.226 2.233 -1.764
H -0.113 1.284 1.654
N -1.506 2.182 -0.791
C -0.396 0.228 1.647
H 2.501 -0.804 -0.805
H 1.309 -1.950 -0.214
C 0.753 -0.624 2.179
H -1.075 -1.214 0.180
H -1.282 0.124 2.270
H 2.372 0.482 1.299
C 1.977 -0.537 1.277
H -2.127 2.925 -0.505
O 0.145 0.610 -2.979
C 0.502 -0.010 -0.685
C 1.628 -0.908 -0.160
C 0.210 -0.257 -2.145
H 0.817 1.033 -0.623
C -0.733 -0.175 0.216
O -3.070 0.948 0.658
O -2.562 0.038 -1.598
S -2.149 0.720 -0.411
H 1.003 -0.305 3.191
O 0.042 -1.558 -2.426